Conformers (computed, isolated molecules, atoms numbered as in the SMILES, hydrogens last, ±0.004 eV)

**C[Si](C)(C)C/C(=N/O)c1cncc(/C(=N/O)Sc2nccnn2)c1**

conformer: shape, relative energy (eV)
1: C1-Si2-C5-C6 179°; Si2-C5-C6-N7 -98°; C6-N7-O8-H36 177°; C5-C6-C9-C10 -124°; C12-C13-C14-N15 -142°, 0.000
2: C1-Si2-C5-C6 -47°; Si2-C5-C6-N7 111°; C6-N7-O8-H36 -178°; C5-C6-C9-C10 -53°; C12-C13-C14-N15 139°, 0.028
3: C1-Si2-C5-C6 73°; Si2-C5-C6-N7 109°; C6-N7-O8-H36 -177°; C5-C6-C9-C10 -50°; C12-C13-C14-N15 30°, 0.064
4: C1-Si2-C5-C6 -71°; Si2-C5-C6-N7 -108°; C6-N7-O8-H36 176°; C5-C6-C9-C10 50°; C12-C13-C14-N15 154°, 0.093

**C[Si](C)(C)C/C(=N/O)c1cncc(/C(=N\O)Sc2nccnn2)c1**

1: C1-Si2-C5-C6 -74°; Si2-C5-C6-N7 -109°; C6-N7-O8-H36 176°; C5-C6-C9-C10 -127°; C12-C13-C14-N15 -52°, 0.000
2: C1-Si2-C5-C6 -164°; Si2-C5-C6-N7 109°; C6-N7-O8-H36 -177°; C5-C6-C9-C10 -54°; C12-C13-C14-N15 -51°, 0.001
3: C1-Si2-C5-C6 166°; Si2-C5-C6-N7 -111°; C6-N7-O8-H36 177°; C5-C6-C9-C10 -127°; C12-C13-C14-N15 -53°, 0.013
4: C1-Si2-C5-C6 72°; Si2-C5-C6-N7 -102°; C6-N7-O8-H36 176°; C5-C6-C9-C10 -132°; C12-C13-C14-N15 -45°, 0.023
5: C1-Si2-C5-C6 -58°; Si2-C5-C6-N7 108°; C6-N7-O8-H36 -176°; C5-C6-C9-C10 130°; C12-C13-C14-N15 -126°, 0.061

**C[Si](C)(C)C/C(=N\O)c1cncc(/C(=N\O)Sc2nccnn2)c1**

1: C1-Si2-C5-C6 167°; Si2-C5-C6-N7 -95°; C6-N7-O8-H36 -177°; C5-C6-C9-C10 -153°; C12-C13-C14-N15 -49°, 0.000
2: C1-Si2-C5-C6 -58°; Si2-C5-C6-N7 -91°; C6-N7-O8-H36 -176°; C5-C6-C9-C10 40°; C12-C13-C14-N15 51°, 0.023
3: C1-Si2-C5-C6 -120°; Si2-C5-C6-N7 84°; C6-N7-O8-H36 177°; C5-C6-C9-C10 -35°; C12-C13-C14-N15 -46°, 0.052
4: C1-Si2-C5-C6 174°; Si2-C5-C6-N7 -93°; C6-N7-O8-H36 -178°; C5-C6-C9-C10 15°; C12-C13-C14-N15 -49°, 0.067
5: C1-Si2-C5-C6 116°; Si2-C5-C6-N7 -80°; C6-N7-O8-H36 -179°; C5-C6-C9-C10 -16°; C12-C13-C14-N15 -49°, 0.083